Tautomers (computed, gas phase, 298.15 K, from a machine-learned potential, ±0.7 kcal/mol)

{"tautomer_a": "C=COc1[nH]ccc2nc(=NO)ccc1-2", "tautomer_b": "C=COc1nccc2nc(NO)ccc12", "delta_h_a_to_b_kcal_per_mol": -19.0, "delta_g_a_to_b_kcal_per_mol": -19.3, "b_at_equilibrium": ">99"}
{"tautomer_a": "C=COc1nccc2[nH]c(=NO)ccc12", "tautomer_b": "C=COc1nccc2nc(NO)ccc12", "delta_h_a_to_b_kcal_per_mol": 2.3, "delta_g_a_to_b_kcal_per_mol": 2.5, "b_at_equilibrium": 1}